**Bonds broken and formed (calculated, gas phase, 298.15 K, bond dissociation enthalpies in kJ/mol, ±3 kJ/mol)**

O=C(CCc1ccccc1)c1cccc(O)c1 + water (O) -> (2-hydroxyethyl)benzene (OCCc1ccccc1) + O=Cc1cccc(O)c1; broken C-C in O=C(CCc1ccccc1)c1cccc(O)c1 357.6, O-H in water (O) 496.4; formed C-O in (2-hydroxyethyl)benzene (OCCc1ccccc1) 400.5, C-H in O=Cc1cccc(O)c1 382.1; ΔH 854.0 - 782.6 = 71.4 kJ/mol